Heats of reaction (computed, isolated molecules, 298.15 K, ±0.03 eV):

reaction: type | reaction enthalpy (eV)
C=CCSCC(Cl)CC(=O)O = C=CCSC=CCC(=O)O + hydrogen chloride, Cl: reverse of the addition of hydrogen chloride to the C=C bond | 0.602
CC(=O)CC=CSCC(C)Cl = C=CCSC=CCC(C)=O + hydrogen chloride, Cl: reverse of the addition of hydrogen chloride to the C=C bond | 0.750
CCCSC=CCCO = C=CCSC=CCCO + hydrogen, [H][H]: reverse of the hydrogenation of the C=C bond | 1.257
CC(Br)CSC=CCCl = C=CCSC=CCCl + hydrogen bromide, Br: reverse of the addition of hydrogen bromide to the C=C bond | 0.845
C=CCSC=CC + fluoromethane, CF = C=CCSC=CCF + methane, C: reverse of the exchange of groups with methane | -0.187
OCC=CSCCCBr = C=CCSC=CCO + hydrogen bromide, Br: reverse of the addition of hydrogen bromide to the C=C bond | 0.720
C=CCSC(Br)C(Br)COC = C=CCSC=CCOC + bromine, BrBr: reverse of the addition of bromine to the C=C bond | 1.193
C=CCSC=CC(Cl)c1ccccc1 + hydrogen chloride, Cl = C=CCSC=CCc1ccccc1 + chlorine, ClCl: reverse of the chlorination of a saturated carbon | 1.229